**Conformers, calculated (isolated molecules, atoms numbered as in the SMILES, hydrogens last, ±0.4 kJ/mol)**

FC(F)/C=C/[C@@H]1C[C@@H]1S:

conformer,shape,energy above the lowest (kJ/mol)
1,F1-C2-C4-C5 121°; C4-C5-C6-C7 -145°; C7-C8-S9-H17 -144°,0.00
2,F1-C2-C4-C5 123°; C4-C5-C6-C7 -145°; C7-C8-S9-H17 71°,2.68
3,F1-C2-C4-C5 6°; C4-C5-C6-C7 -146°; C7-C8-S9-H17 -144°,3.95
4,F1-C2-C4-C5 -127°; C4-C5-C6-C7 -146°; C7-C8-S9-H17 71°,6.15
5,F1-C2-C4-C5 120°; C4-C5-C6-C7 -26°; C7-C8-S9-H17 -149°,8.21

FC(F)/C=C/[C@@H]1C[C@H]1S:

conformer,shape,energy above the lowest (kJ/mol)
1,F1-C2-C4-C5 122°; C4-C5-C6-C7 -7°; C7-C8-S9-H17 148°,0.00
2,F1-C2-C4-C5 122°; C4-C5-C6-C7 -18°; C7-C8-S9-H17 -74°,0.53
3,F1-C2-C4-C5 120°; C4-C5-C6-C7 86°; C7-C8-S9-H17 144°,1.59
4,F1-C2-C4-C5 120°; C4-C5-C6-C7 88°; C7-C8-S9-H17 -74°,1.82
5,F1-C2-C4-C5 126°; C4-C5-C6-C7 30°; C7-C8-S9-H17 -71°,5.61

CC(=O)Oc1ccnc(-c2cccs2)n1:

conformer,shape,energy above the lowest (kJ/mol)
1,C1-C2-O4-C5 177°; C2-O4-C5-C6 -46°; N8-C9-C10-C11 180°,0.00
2,C1-C2-O4-C5 -177°; C2-O4-C5-C6 48°; N8-C9-C10-C11 1°,0.48
3,C1-C2-O4-C5 36°; C2-O4-C5-C6 -155°; N8-C9-C10-C11 1°,8.58
4,C1-C2-O4-C5 35°; C2-O4-C5-C6 -151°; N8-C9-C10-C11 -178°,9.42